**Computed geometry and vibrations of c1ccc2c(NCN3CCC[C@@H]3CC[C@@H]3CNCO3)cccc2c1, C20H27N3O (gas phase, Å, at the energy minimum)**

Harmonic vibrations (cm^-1): 22, 38, 43, 50, 60, 74, 80, 102, 124, 147, 175, 183, 205, 217, 222, 270, 289, 300, 303, 348, 356, 394, 418, 430, 444, 473, 492, 506, 552, 564, 578, 590, 615, 646, 680, 698, 736, 742, 746, 765, 784, 798, 801, 818, 833, 864, 876, 877, 884, 891, 907, 929, 947, 962, 964, 976, 978, 979, 994, 1017, 1022, 1033, 1043, 1055, 1067, 1069, 1093, 1110, 1113, 1128, 1135, 1146, 1155, 1161, 1179, 1188, 1191, 1197, 1214, 1228, 1233, 1242, 1250, 1277, 1280, 1284, 1304, 1310, 1314, 1322, 1325, 1331, 1341, 1345, 1356, 1375, 1382, 1386, 1398, 1400, 1406, 1416, 1435, 1446, 1469, 1474, 1479, 1492, 1493, 1494, 1505, 1508, 1511, 1523, 1527, 1532, 1571, 1631, 1638, 1673, 2916, 2935, 2961, 2991, 3008, 3010, 3026, 3029, 3056, 3057, 3060, 3066, 3071, 3104, 3120, 3126, 3132, 3147, 3176, 3180, 3184, 3196, 3197, 3207, 3218, 3497, 3663
Zero-point energy: 1174 kJ/mol
Entropy at 298.15 K (vibrations below 60 cm^-1 counted as 60): 631.8 J/(mol K)
Rotational constants (GHz): 0.349, 0.200, 0.158

51
c1ccc2c(NCN3CCC[C@@H]3CC[C@@H]3CNCO3)cccc2c1 C20H27N3O
H -4.08 1.01 -2.08
C 4.03 -0.09 -1.96
C -2.06 -2.00 1.28
H 0.44 2.44 1.24
H 0.15 1.66 -2.26
C -1.98 1.33 -2.31
C -0.75 1.60 -1.67
N 2.26 1.04 -0.98
O -0.77 -1.85 1.89
H -0.10 -3.27 -0.89
H 2.15 -2.91 0.70
N -1.84 -2.36 -0.09
H 2.66 0.29 0.96
H 1.60 2.99 -1.14
C -3.03 1.49 2.62
H -1.07 -4.29 0.17
H 0.44 -0.47 0.12
C -1.88 1.59 0.48
C -4.26 1.27 1.96
N 0.51 1.99 0.36
H 1.26 -1.47 -1.07
H 3.78 -1.80 -0.60
H -1.99 1.22 -3.38
C 1.34 -1.05 -0.06
H 5.07 -0.08 -2.28
H -1.55 -1.53 -0.60
C 1.43 -2.14 0.99
C -3.11 1.34 -0.18
H 3.44 -0.62 -2.71
H -3.00 1.52 3.70
C 0.09 -2.81 1.27
H 4.66 -0.43 0.07
H -2.59 -1.05 1.38
H -0.94 1.76 2.44
C -3.14 1.21 -1.59
C 2.52 -0.08 -0.06
C 1.74 2.24 -0.35
C -0.69 1.75 -0.30
H 4.18 1.93 -1.20
H -2.61 -2.80 1.79
H 1.78 -1.71 1.93
C -0.70 -3.28 0.02
C 3.46 1.30 -1.76
H -5.22 1.01 0.07
C 3.83 -0.71 -0.58
C -1.87 1.64 1.90
H -5.17 1.15 2.53
C -4.29 1.19 0.59
H 3.21 1.82 -2.69
H 0.24 -3.65 1.95
H 2.44 2.65 0.38